Electron affinities of radicals (computed, gas phase, 298.15 K, ±0.5 kcal/mol):

radical	anion	electron affinity (kcal/mol)
CN(C)c1cnc(C[NH])nc1	CN(C)c1cnc(C[NH-])nc1	20.4
C[N+](C)([O-])CC[CH]C#N	C[N+](C)([O-])CC[CH-]C#N	42.5
[CH2]C(=O)NCCOO	[CH2-]C(=O)NCCOO	44.1
CC(=O)NCCO[O]	CC(=O)NCCO[O-]	50.4
CC(=O)[N]CCOO	CC(=O)[N-]CCOO	74.4